# Calculated geometry (gas phase, Å, at the energy minimum)

## NCc1nc(O)cc2c(CNc3nncn3C(F)(F)F)scc12, C12H11F3N6OS

34
NCc1nc(O)cc2c(CNc3nncn3C(F)(F)F)scc12 C12H11F3N6OS
N 0.008 -2.902 2.859
C 0.942 1.902 1.418
H 1.745 3.213 -2.618
S -2.011 0.625 -2.209
N -0.880 -2.104 2.138
C -1.688 0.217 -0.579
H 1.099 -4.636 2.328
H 2.217 2.662 2.545
F 0.075 -4.018 -1.391
H 0.640 4.431 -2.036
C 0.915 2.798 -0.708
C -0.990 -2.618 0.946
H -1.492 -2.402 -0.985
H -2.546 -0.686 1.151
F -1.252 -5.346 -0.363
C -0.650 0.996 -0.084
N -0.184 -3.734 0.833
C -0.060 1.002 1.211
H -3.453 -0.952 -0.334
C -2.451 -0.885 0.086
C 0.403 -3.856 2.085
H 3.338 3.993 -1.018
C -0.126 -4.653 -0.234
H -0.368 0.321 1.990
C -0.809 1.810 -2.283
H -0.649 2.376 -3.185
C 1.459 3.776 -1.727
O 1.548 1.975 2.624
C -0.152 1.913 -1.067
F 0.868 -5.503 -0.038
N -1.823 -2.203 -0.054
N 2.578 4.594 -1.310
H 2.319 5.111 -0.480
N 1.429 2.782 0.489

Rotational constants (GHz): 0.400, 0.134, 0.119

## NCc1nc(S(=O)(=O)Nc2ncc3ccc(O)cc3n2)c[nH]1, C12H12N6O3S

34
NCc1nc(S(=O)(=O)Nc2ncc3ccc(O)cc3n2)c[nH]1 C12H12N6O3S
C 0.718 -0.227 1.900
H -1.649 1.393 3.708
S -1.965 -2.677 -0.529
C -1.190 0.706 3.004
C 2.442 1.471 3.320
C 1.095 1.546 3.542
O 4.293 0.524 2.233
N 0.102 -0.593 -3.025
N 0.108 2.031 -3.890
H 0.020 2.753 -4.591
H 2.485 -1.020 0.968
H 0.881 -0.315 -3.596
C 0.210 0.698 2.838
C 2.944 0.536 2.383
N -0.110 -1.050 1.203
C -1.017 0.165 -2.857
H -3.255 -1.481 0.881
N -1.995 -0.085 2.340
C -0.028 -1.708 -2.246
H 0.721 -2.472 -2.154
C -1.250 -1.565 -1.653
O -0.970 -3.644 -0.222
H 0.696 2.253 4.257
C -1.386 -0.933 1.463
N -2.286 -1.747 0.797
H -1.867 2.083 -3.005
O -3.262 -3.065 -0.969
C -1.202 1.450 -3.593
H 0.491 2.470 -3.063
C 2.108 -0.299 1.681
H -1.701 1.246 -4.541
N -1.863 -0.394 -2.026
H 4.534 -0.154 1.597
H 3.144 2.103 3.843

Rotational constants (GHz): 0.340, 0.191, 0.153

## NCc1nc(S)c(S(N)(=O)=O)o1, C4H7N3O3S2

19
NCc1nc(S)c(S(N)(=O)=O)o1 C4H7N3O3S2
S 0.913 1.751 1.695
H -1.827 -2.496 0.276
C 1.307 0.075 -0.585
O 0.670 1.175 2.969
H -1.340 -2.400 -2.607
H -2.564 -1.357 -0.820
H 3.134 1.412 -0.350
H -0.692 -3.468 -1.587
H -0.180 3.384 0.619
N -0.210 2.910 1.510
C 0.610 0.545 0.485
O -0.569 -0.162 0.571
N 0.562 -0.938 -1.180
N -1.512 -2.897 -1.743
O 2.165 2.327 1.332
S 2.845 0.487 -1.275
C -0.511 -1.025 -0.464
H -1.133 2.634 1.811
C -1.668 -1.956 -0.657

Rotational constants (GHz): 1.095, 0.521, 0.381

## NCc1nc2nsnc2nc1/C=C(/C=N/O)c1nnn[nH]1, C9H8N10OS

29
NCc1nc2nsnc2nc1/C=C(/C=N/O)c1nnn[nH]1 C9H8N10OS
H -0.432 0.498 -3.924
C 3.285 -1.105 -0.414
H -1.046 0.326 -1.146
C 2.506 -1.419 0.733
N 3.162 -2.126 1.660
C -1.551 0.331 0.845
N -0.719 -0.531 4.244
N -1.795 0.182 4.378
H 0.414 1.644 -2.075
C 0.719 -0.347 -0.150
C -2.871 0.889 0.495
H 1.819 1.166 -3.035
C -1.398 0.118 2.280
N 0.047 -0.051 -3.223
C -0.666 0.108 -0.159
H 0.562 -0.773 -3.710
N 1.214 -1.032 0.860
H -3.699 0.762 1.183
N -3.009 1.537 -0.598
N -2.247 0.597 3.179
C 1.539 -0.012 -1.321
N 2.786 -0.379 -1.449
N -0.462 -0.580 2.937
H 0.333 -1.057 2.518
H -4.302 2.446 -1.574
S 4.640 -2.342 1.054
N 4.534 -1.577 -0.362
O -4.331 1.936 -0.762
C 0.970 0.790 -2.463

Rotational constants (GHz): 0.405, 0.196, 0.134

## NCc1nc2nsnc2nc1/C=C(/C=N\O)c1nnn[nH]1, C9H8N10OS

29
NCc1nc2nsnc2nc1/C=C(/C=N\O)c1nnn[nH]1 C9H8N10OS
C -2.599 0.487 -0.921
H -1.938 1.659 0.640
H -0.881 4.182 0.327
H -2.206 1.173 -1.671
N 0.468 -1.677 -0.290
H 2.717 2.976 -0.104
C 1.682 2.681 -0.007
N 3.400 1.177 1.512
H 2.170 -1.527 0.507
N 4.207 0.225 2.023
C 0.274 0.729 -0.456
N 2.716 -0.778 0.925
N -2.329 -1.893 -0.881
N -1.985 -4.244 -0.724
H -0.342 1.470 -0.937
C -1.546 -2.982 -0.675
C 2.463 0.535 0.829
N -2.792 1.221 0.321
C -0.161 -2.873 -0.372
H -3.133 0.609 1.050
H -3.563 0.133 -1.279
C -0.288 -0.619 -0.494
N 3.804 -0.957 1.674
O -0.459 3.324 0.236
N 0.882 3.678 0.042
C 1.402 1.229 0.105
N 0.453 -4.047 -0.188
C -1.720 -0.737 -0.790
S -0.696 -5.156 -0.400

Rotational constants (GHz): 0.407, 0.213, 0.144

## NCc1nc2nsnc2nc1/C=C(\C=N\O)c1nnn[nH]1, C9H8N10OS

29
NCc1nc2nsnc2nc1/C=C(\C=N\O)c1nnn[nH]1 C9H8N10OS
C 0.607 0.553 1.303
H -2.942 1.314 -2.397
C -0.917 1.097 -2.564
C 0.701 1.856 1.973
N 1.318 2.119 3.133
N -1.060 -1.259 -2.961
N 0.187 2.989 1.527
C -0.964 -2.531 -2.491
N -0.316 -1.846 -0.244
O 2.631 -1.696 3.218
C -0.591 -2.818 -1.146
N 0.506 3.931 2.443
S -0.956 -4.865 -2.237
N -1.205 -3.620 -3.229
H -0.049 1.673 -2.242
N -0.546 -4.127 -0.865
H 1.307 -1.531 1.286
H 1.824 1.468 3.712
C -0.155 0.518 0.183
N 1.189 3.420 3.416
H -2.120 2.692 -2.104
N 2.001 -0.494 2.921
C -0.418 -0.618 -0.702
H 3.082 -1.513 4.045
C 1.340 -0.594 1.826
N -2.109 1.691 -1.964
C -0.795 -0.326 -2.085
H -0.630 1.446 -0.100
H -0.920 1.068 -3.655

Rotational constants (GHz): 0.494, 0.162, 0.124